## Conformers (calculated, gas phase, atoms numbered as in the SMILES, hydrogens last, ±0.004 eV)

### CCCC(=C=O)c1ccc(OC)cc1

conformer,shape,energy above the lowest (eV)
1,C1-C2-C3-C4 -64°; C2-C3-C4-C5 109°; C3-C4-C7-C8 168°; C9-C10-O11-C12 179°,0.000
2,C1-C2-C3-C4 -65°; C2-C3-C4-C5 109°; C3-C4-C7-C8 -12°; C9-C10-O11-C12 -179°,0.006
3,C1-C2-C3-C4 174°; C2-C3-C4-C5 108°; C3-C4-C7-C8 -10°; C9-C10-O11-C12 1°,0.009
4,C1-C2-C3-C4 175°; C2-C3-C4-C5 111°; C3-C4-C7-C8 -15°; C9-C10-O11-C12 -180°,0.013
5,C1-C2-C3-C4 180°; C2-C3-C4-C5 2°; C3-C4-C7-C8 -2°; C9-C10-O11-C12 -180°,0.013

### CCCC(S)=C=O

conformer,shape,energy above the lowest (eV)
1,C1-C2-C3-C4 63°; C2-C3-C4-S5 64°; C3-C4-S5-H15 -84°,0.000
2,C1-C2-C3-C4 -177°; C2-C3-C4-S5 68°; C3-C4-S5-H15 -84°,0.013
3,C1-C2-C3-C4 -58°; C2-C3-C4-S5 98°; C3-C4-S5-H15 -84°,0.070

### CN(C)C(=C=O)CC(=O)O

conformer,shape,energy above the lowest (eV)
1,C1-N2-C4-C5 98°; N2-C4-C7-C8 -59°; C4-C7-C8-O9 -146°; C7-C8-O10-H19 -4°,0.000
2,C1-N2-C4-C5 60°; N2-C4-C7-C8 65°; C4-C7-C8-O9 20°; C7-C8-O10-H19 -178°,0.036
3,C1-N2-C4-C5 103°; N2-C4-C7-C8 92°; C4-C7-C8-O9 -103°; C7-C8-O10-H19 -178°,0.104